**Conformers (computed, gas phase, atoms numbered as in the SMILES, hydrogens last, ±0.4 kJ/mol)**

**CSC=C=CC(C)(C)C**

| conformer | shape | relative energy (kJ/mol) |
| --- | --- | --- |
| 1 | C1-S2-C3-C4 1°; C4-C5-C6-C7 120° | 0.00 |
| 2 | C1-S2-C3-C4 140°; C4-C5-C6-C7 120° | 9.00 |

**CSC=C=C[C@@H]1CO1**

| conformer | shape | relative energy (kJ/mol) |
| --- | --- | --- |
| 1 | C1-S2-C3-C4 1°; C4-C5-C6-C7 -154° | 0.00 |
| 2 | C1-S2-C3-C4 0°; C4-C5-C6-C7 -152° | 1.01 |

16
CSC=C=C[C@@H]1CO1 conformer 1, 0.00 kJ/mol
C 1.9135 -1.9208 -0.5826
S 3.1297 -0.6148 -0.3929
C 2.1162 0.6562 0.2685
C 0.8393 0.5534 0.5341
C -0.4453 0.4346 0.7658
C -1.4757 0.7502 -0.2460
C -2.8245 1.1498 0.1592
O -2.5727 -0.1722 -0.3167
H 1.1255 -1.6128 -1.2658
H 1.4816 -2.1829 0.3801
H 2.4422 -2.7767 -0.9937
H 2.6514 1.5784 0.4551
H -0.8047 0.0892 1.7300
H -1.1060 1.0788 -1.2099
H -3.4158 1.7717 -0.5003
H -3.0546 1.2178 1.2153

16
CSC=C=C[C@@H]1CO1 conformer 2, 1.01 kJ/mol
C -0.1063 1.5363 -2.1500
S -1.8951 1.5453 -2.0140
C -2.1210 0.2975 -0.8013
C -1.1735 -0.3945 -0.2223
C -0.2130 -1.0577 0.3742
C 0.4311 -0.5886 1.6196
C 1.8166 -0.9508 1.9270
O 0.7320 -1.6052 2.5837
H 0.2449 0.5630 -2.4840
H 0.3503 1.7843 -1.1944
H 0.1513 2.2927 -2.8866
H -3.1607 0.1253 -0.5530
H 0.1393 -2.0038 -0.0242
H 0.0300 0.3246 2.0426
H 2.4094 -0.2997 2.5564
H 2.3647 -1.5687 1.2262

**CSC=C=CC=O**

| conformer | shape | relative energy (kJ/mol) |
| --- | --- | --- |
| 1 | C1-S2-C3-C4 -1°; C4-C5-C6-O7 -178° | 0.00 |
| 2 | C1-S2-C3-C4 -7°; C4-C5-C6-O7 -6° | 11.60 |

13
CSC=C=CC=O conformer 1, 0.00 kJ/mol
C 1.8627 -0.6988 -0.7564
S 0.7295 -2.0242 -1.1800
C -0.7027 -1.5018 -0.3185
C -0.8034 -0.4340 0.4286
C -0.9019 0.6723 1.1337
C -1.3144 1.9340 0.4905
O -1.3929 2.9866 1.0809
H 2.8045 -0.9349 -1.2444
H 2.0112 -0.6505 0.3196
H 1.4909 0.2552 -1.1232
H -1.5503 -2.1642 -0.4407
H -0.6862 0.7045 2.1948
H -1.5471 1.8558 -0.5850

13
CSC=C=CC=O conformer 2, 11.60 kJ/mol
C 1.6403 0.2476 -1.2642
S 2.1835 -1.1152 -0.2289
C 0.8628 -1.1659 0.9195
C -0.1094 -0.2978 0.9941
C -1.1200 0.5439 0.9994
C -2.3179 0.3292 0.1512
O -2.4281 -0.5488 -0.6720
H 0.6597 0.0291 -1.6818
H 1.6068 1.1743 -0.6966
H 2.3712 0.3367 -2.0635
H 0.8959 -2.0097 1.5967
H -1.1113 1.4230 1.6334
H -3.1335 1.0537 0.3127

**CSC=C=CCCl**

| conformer | shape | relative energy (kJ/mol) |
| --- | --- | --- |
| 1 | C1-S2-C3-C4 1°; C4-C5-C6-Cl7 113° | 0.00 |
| 2 | C1-S2-C3-C4 0°; C4-C5-C6-Cl7 119° | 2.64 |
| 3 | C1-S2-C3-C4 147°; C4-C5-C6-Cl7 117° | 11.34 |
| 4 | C1-S2-C3-C4 -144°; C4-C5-C6-Cl7 116° | 11.38 |

14
CSC=C=CCCl conformer 1, 0.00 kJ/mol
C 2.1778 -0.3677 0.2886
S 1.8322 -1.6872 -0.8786
C 0.2011 -1.2553 -1.3580
C -0.4667 -0.2179 -0.9227
C -1.1169 0.8098 -0.4362
C -1.9484 0.7131 0.8001
Cl -1.2162 1.6885 2.1211
H 3.1839 -0.5426 0.6604
H 1.4706 -0.3893 1.1148
H 2.1325 0.5997 -0.2058
H -0.2359 -1.9387 -2.0747
H -1.0591 1.7791 -0.9186
H -2.0094 -0.3089 1.1572
H -2.9455 1.1172 0.6524

14
CSC=C=CCCl conformer 2, 2.64 kJ/mol
C -2.2497 -0.6506 -0.0374
S -2.3891 1.0404 -0.6197
C -0.7549 1.6051 -0.3251
C 0.2232 0.9006 0.1842
C 1.1972 0.1804 0.6823
C 2.1180 -0.6266 -0.1730
Cl 3.8133 -0.0721 0.0235
H -3.2311 -1.1017 -0.1566
H -1.5201 -1.1998 -0.6285
H -1.9621 -0.6693 1.0110
H -0.6006 2.6402 -0.6027
H 1.3715 0.1566 1.7521
H 1.8683 -0.5287 -1.2238
H 2.1160 -1.6745 0.1137

14
CSC=C=CCCl conformer 3, 11.34 kJ/mol
C 0.1635 -3.2805 0.3065
S -0.8936 -1.8505 0.0144
C 0.2576 -0.5781 0.4041
C 0.2634 0.5864 -0.1916
C 0.2314 1.7652 -0.7587
C -0.6593 2.8608 -0.2736
Cl 0.3145 4.2520 0.3078
H -0.4572 -4.1609 0.1609
H 0.9916 -3.3031 -0.3965
H 0.5360 -3.2765 1.3284
H 0.9433 -0.7788 1.2202
H 0.8705 1.9812 -1.6067
H -1.2856 3.2505 -1.0708
H -1.2761 2.5324 0.5555

14
CSC=C=CCCl conformer 4, 11.38 kJ/mol
C 0.4534 2.9306 -1.0367
S -0.6427 1.5571 -1.4385
C -0.6794 0.7700 0.1354
C -0.7236 -0.5294 0.2775
C -0.7659 -1.8304 0.4107
C 0.4661 -2.6541 0.5891
Cl 0.4600 -3.4629 2.1919
H 0.0504 3.5114 -0.2098
H 0.4990 3.5610 -1.9216
H 1.4513 2.5751 -0.7956
H -0.7353 1.4191 1.0026
H -1.7161 -2.3513 0.3984
H 1.3613 -2.0439 0.5419
H 0.5216 -3.4522 -0.1452

**CSC=C=CCc1ccccc1**

| conformer | shape | relative energy (kJ/mol) |
| --- | --- | --- |
| 1 | C1-S2-C3-C4 -1°; C4-C5-C6-C7 109°; C5-C6-C7-C8 81° | 0.00 |
| 2 | C1-S2-C3-C4 -4°; C4-C5-C6-C7 106°; C5-C6-C7-C8 85° | 0.09 |
| 3 | C1-S2-C3-C4 -1°; C4-C5-C6-C7 117°; C5-C6-C7-C8 -71° | 1.82 |

**CSC=C=CO**

| conformer | shape | relative energy (kJ/mol) |
| --- | --- | --- |
| 1 | C1-S2-C3-C4 0°; C4-C5-O6-H12 -1° | 0.00 |
| 2 | C1-S2-C3-C4 1°; C4-C5-O6-H12 -177° | 9.36 |

12
CSC=C=CO conformer 1, 0.00 kJ/mol
C -1.2712 -1.3862 0.4449
S -2.1695 0.1542 0.2552
C -0.8761 1.2023 -0.2940
C 0.3756 0.8574 -0.4749
C 1.6191 0.4917 -0.6619
O 2.6193 0.5441 0.2735
H -1.9893 -2.1234 0.7941
H -0.4734 -1.2741 1.1759
H -0.8515 -1.7007 -0.5073
H -1.2168 2.2138 -0.4829
H 1.9827 0.1129 -1.6060
H 2.2511 0.9078 1.0833

12
CSC=C=CO conformer 2, 9.36 kJ/mol
C -1.8067 -0.1641 -0.7733
S -1.8569 1.3306 0.2168
C -0.1996 1.3799 0.7850
C 0.7409 0.5169 0.4936
C 1.6735 -0.3333 0.1490
O 1.9162 -1.4860 0.8569
H -1.5198 -1.0139 -0.1579
H -2.8099 -0.3112 -1.1645
H -1.1032 -0.0519 -1.5946
H -0.0090 2.2220 1.4396
H 2.3049 -0.1607 -0.7143
H 2.6697 -1.9281 0.4638